# Geometry (calculated, isolated molecules, Å, at the energy minimum)

23
C7H10O5S
H 1.6397 -0.4414 -2.6269
C 1.9458 -0.8919 -1.6788
H 5.0816 -0.5981 -2.1280
O -1.8206 2.8705 1.3333
O -1.5731 1.4597 -0.6956
H 1.0367 0.5830 -0.3382
C -3.4812 0.9008 0.9801
H -1.1284 0.4894 2.6337
H -4.1643 1.5222 0.4055
O -1.6246 -1.6951 1.4602
O 3.7173 0.2655 -0.5186
H 0.1830 1.0008 1.5448
S -1.8831 1.5885 0.6990
H -3.5009 -0.1262 0.6291
C -0.7847 0.5060 1.6021
H -3.7102 0.9591 2.0400
C 3.3616 -0.4441 -1.4205
C 1.0212 -0.4684 -0.5891
C 0.1854 -1.3085 0.0279
O 4.2035 -0.9338 -2.3494
H 1.9357 -1.9708 -1.8273
C -0.7902 -0.9083 1.0513
H 0.1498 -2.3589 -0.2344
SMILES: CS(=O)(=O)CC(=O)/C=C/CC(=O)O

23
C7H10O5S
H 0.3730 2.6446 0.9760
C 2.3449 0.3299 0.8580
H 3.1921 -0.1663 1.3262
C -0.0223 1.7162 1.3789
C -1.8833 -1.1954 -0.2218
S 1.3198 0.8540 2.1909
H 2.6766 1.2034 0.3032
O -0.2348 -0.9156 -3.5010
H -2.2498 -1.9649 -2.1829
H -0.7199 1.9171 2.1931
C -0.6639 0.9079 0.2686
H 1.7975 -0.3640 0.2234
H -1.5436 -0.4753 1.7165
C -0.3012 -1.1726 -2.1839
O 0.7689 -0.3080 2.8253
H -2.1681 -0.2135 -2.1112
C -1.4152 -0.2997 0.6582
C -1.7353 -1.1285 -1.7100
O -0.5241 1.2682 -0.8861
H -2.4039 -2.0563 0.1765
H 0.6975 -0.9750 -3.7441
O 0.6680 -1.4330 -1.5213
O 2.0271 1.8268 2.9676
SMILES: CS(=O)(=O)CC(=O)/C=C\CC(=O)O

30
C11H15NO2S
C -2.3916 -2.4678 3.1062
S 0.4824 2.1258 -3.5685
C 1.1286 2.4427 -0.8463
C -0.2201 -1.4746 2.2363
H 0.6796 -0.0691 -4.4350
H 2.1835 0.4100 -3.6614
C -0.0150 2.3992 -1.8496
C 1.1005 0.4056 -3.5505
H 0.7061 2.4386 0.1616
H 1.7001 3.3646 -0.9647
H -3.9672 -3.4609 3.0788
H -0.5420 3.3523 -1.8801
H -2.2808 -0.8228 1.6754
C 0.3474 -0.9441 1.0275
O -3.6163 -2.7034 2.5937
C -0.7514 -0.5383 3.2765
N 1.4030 -0.0357 -1.1138
O -1.9186 -3.1321 3.9944
C -1.7256 -1.3287 2.4475
H -0.6864 0.5178 3.0707
H -0.7462 1.6440 -1.5651
H 2.6824 1.3974 -1.9011
H 0.9218 -1.4632 -2.5516
C 0.6941 -0.4156 -2.3453
H -0.6470 -0.8460 4.3053
H -0.3874 -0.3446 -2.2002
C 0.8514 -0.5054 0.0174
C 2.0742 1.2597 -1.0099
H 0.1851 -2.4029 2.6146
H 2.7553 1.1975 -0.1628
SMILES: O=C(O)[C@H]1C[C@@H]1C#CN1CCCSCC1